Heats of reaction, computed (gas phase, 298.15 K, ±3 kJ/mol)

reaction	heat of reaction (kJ/mol)
CC(C)CNC(=O)NCC#N + chlorine, ClCl ⇌ CC(C)(Cl)CNC(=O)NCC#N + hydrogen chloride, Cl	-147.3
CC(C)CNC(=O)NCC#N + methane, C ⇌ propane, CCC + CCNC(=O)NCC#N	20.1
CC(C)CNC(=O)NCC#N + water, O ⇌ CC(C)CNC(=O)NCC(N)=O	-96.1
CC(C)CNC(=O)NCC#N + water, O ⇌ CC(C)CN + N#CCNC(=O)O	22.2
CC(C)CNC(=O)NCC#N + chlorine, ClCl ⇌ CC(C)C(Cl)NC(=O)NCC#N + hydrogen chloride, Cl	-132.9
CC(C)CNC(=O)NCC#N + water, O ⇌ CC(C)CNC(=O)O + N#CCN	3.5
CC(C(=O)O)S(C)(=O)=O + methanol, CO ⇌ COC(=O)C(C)S(C)(=O)=O + water, O	-24.9
CC(C(=O)O)S(C)(=O)=O + methylamine, CN ⇌ CNC(=O)C(C)S(C)(=O)=O + water, O	-44.7
CC(C(=O)O)S(C)(=O)=O ⇌ CCS(C)(=O)=O + carbon dioxide, O=C=O	-38.0
CC(C(=O)O)S(C)(=O)=O + chlorine, ClCl ⇌ CS(=O)(=O)C(CCl)C(=O)O + hydrogen chloride, Cl	-106.2
CC(C(=O)O)S(C)(=O)=O + methane, C ⇌ CC(C)S(C)(=O)=O + formic acid, O=CO	22.9
CC(C(=O)O)S(C)(=O)=O + chlorine, ClCl ⇌ CC(Cl)(C(=O)O)S(C)(=O)=O + hydrogen chloride, Cl	-99.8